## Bond strengths (calculated, gas phase, 298.15 K, ±0.5 kcal/mol)

### C=CCC=NCC(=O)O

| bond | radicals formed | bond dissociation enthalpy (kcal/mol) |
| --- | --- | --- |
| C-N | C=CCC=[N] + [CH2]C(=O)O | 70.1 |
| C-C | [CH2]C=C + [CH]=NCC(=O)O | 77.3 |
| C-H | C=C[CH]C=NCC(=O)O + [H] | 78.4 |
| C-C | [CH2]N=CCC=C + O=[C]O | 79.9 |
| C-H | C=CCC=N[CH]C(=O)O + [H] | 84.3 |
| C-C | [CH]=C + [CH2]C=NCC(=O)O | 88.9 |
| C-H | C=CC[C]=NCC(=O)O + [H] | 98.5 |
| C-H | C=[C]CC=NCC(=O)O + [H] | 108.9 |
| C-O | C=CCC=NC[C]=O + [OH] | 109.8 |
| O-H | C=CCC=NCC([O])=O + [H] | 110.8 |
| C-H | [CH]=CCC=NCC(=O)O + [H] | 111.4 |

### C=CCC=NCC(C)=O

| bond | radicals formed | bond dissociation enthalpy (kcal/mol) |
| --- | --- | --- |
| C-N | C=CCC=[N] + [CH2]C(C)=O | 68.7 |
| C-C | [CH2]N=CCC=C + C[C]=O | 71.2 |
| C-C | [CH2]C=C + [CH]=NCC(C)=O | 76.2 |
| C-H | C=C[CH]C=NCC(C)=O + [H] | 79.5 |
| C-H | C=CCC=N[CH]C(C)=O + [H] | 81.5 |
| C-C | C=CCC=NC[C]=O + [CH3] | 85.5 |
| C-C | [CH]=C + [CH2]C=NCC(C)=O | 88.9 |
| C-H | [CH2]C(=O)CN=CCC=C + [H] | 95.8 |
| C-H | C=CC[C]=NCC(C)=O + [H] | 98.3 |
| C-H | C=[C]CC=NCC(C)=O + [H] | 108.4 |
| C-H | [CH]=CCC=NCC(C)=O + [H] | 111.3 |